**Conformers, calculated (isolated molecules, atoms numbered as in the SMILES, hydrogens last, ±0.4 kJ/mol)**

N#C[C@@H](O)[C@H](O)CN:

conformer,shape,energy above the lowest (kJ/mol)
1,C2-C3-O4-H10 161°; C2-C3-C5-O6 -173°; C3-C5-O6-H12 -89°; C3-C5-C7-N8 71°; C5-C7-N8-H15 -91°; hydrogen bond O4-H···O6 2.15 Å; hydrogen bond O6-H···N8 2.11 Å,0.00
2,C2-C3-O4-H10 168°; C2-C3-C5-O6 -176°; C3-C5-O6-H12 -159°; C3-C5-C7-N8 169°; C5-C7-N8-H15 81°; hydrogen bond O4-H···O6 2.20 Å; hydrogen bond O6-H···N8 2.13 Å,0.87
3,C2-C3-O4-H10 173°; C2-C3-C5-O6 -70°; C3-C5-O6-H12 -23°; C3-C5-C7-N8 61°; C5-C7-N8-H15 75°; hydrogen bond O4-H···N8 1.93 Å; hydrogen bond O6-H···O4 2.18 Å,1.27
4,C2-C3-O4-H10 75°; C2-C3-C5-O6 65°; C3-C5-O6-H12 67°; C3-C5-C7-N8 -57°; C5-C7-N8-H15 -86°; hydrogen bond O4-H···N8 1.94 Å,3.85
5,C2-C3-O4-H10 -71°; C2-C3-C5-O6 -177°; C3-C5-O6-H12 50°; C3-C5-C7-N8 58°; C5-C7-N8-H15 -175°,4.08

CC#Cc1cc(S)no1:

conformer,shape,energy above the lowest (kJ/mol)
1,C5-C6-S7-H14 -179°,0.00
2,C5-C6-S7-H14 -1°,5.17

CNc1cc([Si](C)(C)COC(F)(F)F)nnc1CO:

conformer,shape,energy above the lowest (kJ/mol)
1,C1-N2-C3-C4 -9°; C4-C5-Si6-C7 1°; C5-Si6-C9-O10 180°; Si6-C9-O10-C11 -179°; C9-O10-C11-F12 60°; hydrogen bond N2-H···O19 2.10 Å,0.00
2,C1-N2-C3-C4 9°; C4-C5-Si6-C7 15°; C5-Si6-C9-O10 -178°; Si6-C9-O10-C11 -178°; C9-O10-C11-F12 -179°; hydrogen bond N2-H···O19 2.10 Å,0.06
3,C1-N2-C3-C4 -8°; C4-C5-Si6-C7 58°; C5-Si6-C9-O10 -180°; Si6-C9-O10-C11 -179°; C9-O10-C11-F12 -60°; hydrogen bond N2-H···O19 2.10 Å,1.75
4,C1-N2-C3-C4 10°; C4-C5-Si6-C7 -177°; C5-Si6-C9-O10 62°; Si6-C9-O10-C11 -179°; C9-O10-C11-F12 -61°; hydrogen bond O19-H···N16 1.96 Å,2.26
5,C1-N2-C3-C4 9°; C4-C5-Si6-C7 66°; C5-Si6-C9-O10 -179°; Si6-C9-O10-C11 -180°; C9-O10-C11-F12 -60°; hydrogen bond N2-H···O19 2.03 Å,6.99

COC(CS)(OC)[Si](C)(C)C:

conformer,shape,energy above the lowest (kJ/mol)
1,C1-O2-C3-C4 -56°; O2-C3-C4-S5 -174°; C3-C4-S5-H17 -56°; O2-C3-O6-C7 60°; O2-C3-Si8-C9 82°,0.00
2,C1-O2-C3-C4 177°; O2-C3-C4-S5 42°; C3-C4-S5-H17 -54°; O2-C3-O6-C7 -60°; O2-C3-Si8-C9 42°,8.49
3,C1-O2-C3-C4 57°; O2-C3-C4-S5 44°; C3-C4-S5-H17 176°; O2-C3-O6-C7 -60°; O2-C3-Si8-C9 -73°,12.01
4,C1-O2-C3-C4 -58°; O2-C3-C4-S5 -172°; C3-C4-S5-H17 43°; O2-C3-O6-C7 58°; O2-C3-Si8-C9 27°,13.26
5,C1-O2-C3-C4 -58°; O2-C3-C4-S5 89°; C3-C4-S5-H17 -164°; O2-C3-O6-C7 59°; O2-C3-Si8-C9 -42°,13.62

N#C[C@@H]1CCC[C@@H]2CC[C@H](/C=N\O)[C@@H]21:

conformer,shape,energy above the lowest (kJ/mol)
1,C9-C10-C11-N12 172°; C11-N12-O13-H29 -177°; C2 on C3 axial; C8 on C7 axial; C10 on C14 equatorial,0.00
2,C9-C10-C11-N12 171°; C11-N12-O13-H29 -177°,12.60
3,C9-C10-C11-N12 130°; C11-N12-O13-H29 173°; C2 on C3 equatorial; C8 on C7 equatorial; C10 on C14 axial,15.53

N#C[C@@H]1CCC[C@@H]2CC[C@H](/C=N\O)[C@H]21:

conformer,shape,energy above the lowest (kJ/mol)
1,C9-C10-C11-N12 70°; C11-N12-O13-H29 178°; C2 on C3 equatorial; C8 on C7 equatorial; C10 on C14 equatorial,0.00
2,C9-C10-C11-N12 134°; C11-N12-O13-H29 176°; C2 on C3 equatorial; C8 on C7 equatorial; C10 on C14 equatorial,1.31
3,C9-C10-C11-N12 -54°; C11-N12-O13-H29 -179°; C2 on C3 equatorial; C8 on C7 equatorial; C10 on C14 equatorial,2.04
4,C9-C10-C11-N12 148°; C11-N12-O13-H29 179°,21.44